## Effects of one substituent, calculated (gas phase)

### Length of the C-C bond

substituent: molecule, length of the C-C bond (Å)
methoxycarbonyl: COC(=O)COC(=S)CCl, 1.501
H: COC(=S)CCl, 1.503
methoxymethyl: COCCOC(=S)CCl, 1.503
vinyl: C=CCOC(=S)CCl, 1.504
2-furyl: S=C(CCl)OCc1ccco1, 1.504
dimethylphosphino: CP(C)COC(=S)CCl, 1.505

### Length of the N-S bond

substituent: molecule, length of the N-S bond (Å)
aminomethyl: N#Cc1cccc(S(=O)(=O)NCCN)c1, 1.621
tert-butyl: CC(C)(C)CNS(=O)(=O)c1cccc(C#N)c1, 1.624
isopropyl: CC(C)CNS(=O)(=O)c1cccc(C#N)c1, 1.625
ethyl: CCCNS(=O)(=O)c1cccc(C#N)c1, 1.627
hydroxymethyl: N#Cc1cccc(S(=O)(=O)NCCO)c1, 1.629
acetoxy: CC(=O)OCNS(=O)(=O)c1cccc(C#N)c1, 1.633
mercapto: N#Cc1cccc(S(=O)(=O)NCS)c1, 1.634
hydroxy: N#Cc1cccc(S(=O)(=O)NCO)c1, 1.636

### Length of the N:O bond

substituent: molecule, length of the N:O bond (Å)
formyl: Cc1ccc(-c2cc(C=O)no2)cc1, 1.379
chloromethyl: Cc1ccc(-c2cc(CCl)no2)cc1, 1.389
acetamido: CC(=O)Nc1cc(-c2ccc(C)cc2)on1, 1.390
hydroxymethyl: Cc1ccc(-c2cc(CO)no2)cc1, 1.392
H: Cc1ccc(-c2ccno2)cc1, 1.393
methoxymethyl: COCc1cc(-c2ccc(C)cc2)on1, 1.393
aminomethyl: Cc1ccc(-c2cc(CN)no2)cc1, 1.394